## Electron affinities of radicals (computed, gas phase, 298.15 K, ±0.5 kcal/mol)

radical: anion, electron affinity (kcal/mol)
CN(C)C1[CH]C(=O)N(C(C)(C)C)C1: CN(C)C1[CH-]C(=O)N(C(C)(C)C)C1, 40.8
CC(=O)OC(Cl)C[O]: CC(=O)OC(Cl)C[O-], 57.9
[CH2]C(=O)OC(Cl)CO: [CH2-]C(=O)OC(Cl)CO, 58.6